Computed bonds broken and formed (isolated molecules, 298.15 K, bond dissociation enthalpies in kJ/mol, machine-learned potential, ±2 kJ/mol)

Cc1ccc2nc(C)[nH]c2c1 + F → Cc1ccc2nc(F)[nH]c2c1 + C; broken C-C in Cc1ccc2nc(C)[nH]c2c1 458.5, F-H in F 570.3; formed C-F in Cc1ccc2nc(F)[nH]c2c1 542.9, C-H in C 438.0; ΔH 1028.8 - 980.9 = 47.9 kJ/mol

CSC(C)CC(N)=O + CCl → C + CC(CC(N)=O)SCCl; broken H-C in CSC(C)CC(N)=O 391.1, C-Cl in CCl 349.7; formed H-C in C 438.0, C-Cl in CC(CC(N)=O)SCCl 317.6; ΔH 740.8 - 755.6 = -14.8 kJ/mol